Calculated positions (bohr) and forces (hartree/bohr, ±0.00018), one bond to hydrogen stretched or pressed. Atoms in the order of the SMILES, hydrogens last

| molecule | bond | relaxed length (bohr) | length (bohr) | force on H, away from its neighbour (hartree/bohr) | energy above the relaxed shape (hartree) |
| --- | --- | --- | --- | --- | --- |
| O=[N+]([O-])c1ccc(/C=C\[C@H](O)[N+](=O)[O-])cc1 | C5–H17 | 2.038 | 1.876 | 0.0766 | 0.0057 |
| CC(=O)O/C=C/C=C\C=C\[C@H]1CO1 | C10–H22 | 2.051 | 1.888 | 0.0736 | 0.0055 |
| O=C[C@H]1NC(=O)[C@H]1c1ccc(Cl)cc1 | C7–H18 | 2.058 | 2.674 | -0.0869 | 0.0364 |
| [SiH3]CBC1CCC1 | C5–H15 | 2.058 | 1.810 | 0.1243 | 0.0135 |
| COc1ccc([C@H](Cl)CS)cc1 | C9–H19 | 2.056 | 1.809 | 0.1253 | 0.0136 |
| Nc1ccc(C(=O)[C@H]2CO2)cc1 | C3–H15 | 2.045 | 1.800 | 0.1282 | 0.0138 |

# O=[N+]([O-])c1ccc(/C=C\[C@H](O)[N+](=O)[O-])cc1

O1: at (2.340, -8.072, -4.546); force (0.0001, -0.0002, -0.0001)
N2: at (3.172, -5.931, -4.312); force (-0.0008, 0.0000, 0.0002)
O3: at (5.246, -5.231, -5.043); force (0.0004, 0.0006, 0.0001)
C4: at (1.555, -4.058, -3.054); force (-0.0015, 0.0000, 0.0007)
C5: at (2.450, -1.620, -2.747); force (-0.0665, -0.0187, 0.0249)
C6: at (0.917, 0.147, -1.556); force (-0.0011, -0.0004, 0.0001)
C7: at (-1.482, -0.532, -0.683); force (-0.0002, 0.0004, 0.0004)
C8: at (-3.177, 1.267, 0.594); force (-0.0003, -0.0004, -0.0005)
C9: at (-2.582, 2.967, 2.366); force (-0.0001, 0.0008, 0.0004)
C10: at (-0.047, 3.306, 3.573); force (0.0000, -0.0002, 0.0002)
O11: at (-0.137, 3.286, 6.175); force (-0.0003, 0.0005, 0.0004)
N12: at (0.965, 5.876, 2.702); force (0.0000, -0.0002, -0.0006)
O13: at (2.141, 5.945, 0.727); force (0.0000, 0.0001, 0.0001)
O14: at (0.421, 7.686, 4.021); force (-0.0001, 0.0001, 0.0002)
C15: at (-2.345, -3.001, -1.080); force (-0.0006, -0.0003, 0.0004)
C16: at (-0.828, -4.788, -2.245); force (0.0002, -0.0005, -0.0005)
H17: at (4.153, -1.165, -3.390); force (0.0695, 0.0190, -0.0261)
H18: at (1.567, 2.072, -1.359); force (0.0002, -0.0001, -0.0001)
H19: at (-5.154, 1.124, 0.073); force (0.0001, 0.0000, 0.0000)
H20: at (-4.057, 4.152, 3.152); force (0.0002, -0.0003, -0.0001)
H21: at (1.338, 1.932, 2.948); force (0.0001, 0.0001, 0.0000)
H22: at (-0.936, 4.833, 6.718); force (0.0003, -0.0005, -0.0002)
H23: at (-4.215, -3.529, -0.443); force (0.0004, 0.0002, -0.0001)
H24: at (-1.453, -6.705, -2.540); force (-0.0001, 0.0001, 0.0000)

# CC(=O)O/C=C/C=C\C=C\[C@H]1CO1

C1: at (5.483, -1.102, -8.894); force (-0.0001, 0.0001, -0.0004)
C2: at (2.885, -1.814, -8.040); force (0.0002, -0.0001, 0.0001)
O3: at (1.288, -2.821, -9.293); force (-0.0002, -0.0001, -0.0001)
O4: at (2.554, -1.152, -5.570); force (-0.0001, 0.0001, 0.0000)
C5: at (0.248, -1.700, -4.498); force (0.0001, -0.0001, 0.0000)
C6: at (-0.195, -1.035, -2.102); force (0.0002, -0.0001, 0.0000)
C7: at (-2.588, -1.585, -0.902); force (0.0001, 0.0003, 0.0001)
C8: at (-3.239, -0.987, 1.491); force (-0.0005, -0.0003, 0.0000)
C9: at (-1.663, 0.307, 3.313); force (0.0027, 0.0011, -0.0001)
C10: at (-2.440, 0.880, 5.657); force (0.0639, 0.0180, -0.0213)
C11: at (-0.857, 2.223, 7.498); force (0.0018, 0.0002, -0.0011)
C12: at (-1.980, 3.806, 9.473); force (0.0000, 0.0003, 0.0002)
O13: at (-1.025, 1.360, 10.069); force (-0.0002, -0.0002, 0.0000)
H14: at (5.762, 0.918, -8.637); force (0.0001, 0.0000, -0.0001)
H15: at (5.712, -1.609, -10.866); force (0.0000, 0.0001, 0.0005)
H16: at (6.878, -2.076, -7.740); force (0.0001, -0.0001, 0.0001)
H17: at (-1.077, -2.663, -5.713); force (0.0000, 0.0000, -0.0001)
H18: at (1.283, -0.073, -1.069); force (-0.0002, 0.0000, 0.0000)
H19: at (-3.969, -2.562, -2.055); force (0.0000, 0.0000, 0.0000)
H20: at (-5.109, -1.516, 2.136); force (-0.0002, -0.0001, -0.0001)
H21: at (0.234, 0.847, 2.758); force (-0.0002, -0.0002, -0.0004)
H22: at (-4.169, 0.392, 6.236); force (-0.0674, -0.0191, 0.0225)
H23: at (1.052, 2.660, 6.895); force (0.0002, 0.0002, 0.0002)
H24: at (-4.017, 3.984, 9.560); force (0.0000, -0.0001, 0.0001)
H25: at (-0.904, 5.370, 10.237); force (-0.0001, -0.0001, -0.0001)

# O=C[C@H]1NC(=O)[C@H]1c1ccc(Cl)cc1

O1: at (-1.283, -1.401, -5.401); force (-0.0004, 0.0010, 0.0006)
C2: at (-1.510, 0.460, -4.104); force (0.0013, -0.0010, -0.0006)
C3: at (-3.545, 0.744, -2.138); force (-0.0026, 0.0041, 0.0018)
N4: at (-5.071, -1.498, -1.712); force (0.0011, 0.0003, -0.0001)
C5: at (-4.106, -1.996, 0.647); force (-0.0029, 0.0032, 0.0034)
O6: at (-4.332, -3.742, 2.068); force (0.0005, -0.0009, 0.0004)
C7: at (-2.611, 0.516, 0.673); force (-0.0321, 0.0488, 0.0421)
C8: at (0.171, 0.378, 1.159); force (-0.0029, 0.0060, 0.0037)
C9: at (1.551, -1.794, 0.583); force (-0.0016, -0.0013, -0.0003)
C10: at (4.148, -1.872, 0.953); force (0.0006, 0.0002, -0.0001)
C11: at (5.373, 0.240, 1.913); force (-0.0002, -0.0002, 0.0001)
Cl12: at (8.607, 0.153, 2.382); force (0.0000, -0.0001, 0.0000)
C13: at (4.041, 2.416, 2.519); force (-0.0006, -0.0002, -0.0004)
C14: at (1.443, 2.468, 2.139); force (0.0020, -0.0002, -0.0002)
H15: at (-0.228, 2.091, -4.306); force (-0.0003, 0.0000, 0.0000)
H16: at (-4.625, 2.461, -2.528); force (0.0003, -0.0005, -0.0002)
H17: at (-5.758, -2.723, -2.998); force (0.0007, 0.0000, 0.0002)
H18: at (-3.773, 2.342, 2.243); force (0.0377, -0.0597, -0.0507)
H19: at (0.598, -3.452, -0.141); force (0.0001, 0.0000, 0.0000)
H20: at (5.216, -3.555, 0.513); force (-0.0003, 0.0002, 0.0000)
H21: at (5.023, 4.033, 3.282); force (0.0001, 0.0002, 0.0001)
H22: at (0.396, 4.155, 2.622); force (-0.0006, -0.0001, 0.0001)

# [SiH3]CBC1CCC1

Si1: at (3.793, 1.206, -3.840); force (0.0001, -0.0001, 0.0000)
C2: at (2.123, 3.190, -1.407); force (0.0004, 0.0006, -0.0003)
B3: at (0.959, 1.369, 0.555); force (-0.0009, -0.0005, -0.0002)
C4: at (-1.654, 0.066, 0.163); force (0.0021, 0.0006, 0.0003)
C5: at (-3.288, 0.020, 2.622); force (0.1157, 0.0067, 0.0280)
C6: at (-2.201, -2.608, 3.244); force (0.0020, 0.0005, 0.0004)
C7: at (-1.427, -2.872, 0.449); force (0.0005, 0.0001, 0.0001)
H8: at (4.911, 2.845, -5.800); force (0.0000, -0.0001, 0.0001)
H9: at (1.990, -0.543, -5.055); force (0.0000, 0.0000, 0.0000)
H10: at (5.828, -0.301, -2.667); force (-0.0001, 0.0001, 0.0000)
H11: at (3.549, 4.474, -0.650); force (-0.0001, -0.0001, 0.0000)
H12: at (0.710, 4.254, -2.474); force (0.0000, -0.0001, 0.0001)
H13: at (2.164, 0.793, 2.384); force (0.0001, -0.0001, 0.0001)
H14: at (-2.636, 0.703, -1.535); force (-0.0003, 0.0000, 0.0002)
H15: at (-5.049, -0.065, 2.213); force (-0.1208, -0.0064, -0.0285)
H16: at (-3.001, 1.523, 4.000); force (0.0022, -0.0002, 0.0002)
H17: at (-3.486, -4.015, 4.012); force (-0.0004, -0.0001, 0.0002)
H18: at (-0.554, -2.466, 4.466); force (-0.0002, -0.0005, -0.0003)
H19: at (0.393, -3.745, 0.040); force (-0.0001, -0.0001, -0.0001)
H20: at (-2.878, -3.817, -0.661); force (-0.0002, -0.0003, -0.0001)

# COc1ccc([C@H](Cl)CS)cc1

C1: at (6.165, 4.066, 1.517); force (0.0002, 0.0009, 0.0006)
O2: at (3.536, 4.539, 1.434); force (-0.0002, -0.0004, -0.0002)
C3: at (2.048, 2.651, 0.540); force (-0.0007, 0.0004, 0.0000)
C4: at (2.929, 0.308, -0.258); force (0.0010, 0.0005, 0.0004)
C5: at (1.209, -1.486, -1.138); force (0.0003, -0.0012, -0.0005)
C6: at (-1.359, -0.986, -1.236); force (-0.0005, 0.0002, 0.0001)
C7: at (-3.167, -2.991, -2.088); force (0.0017, -0.0023, -0.0005)
Cl8: at (-4.913, -1.939, -4.831); force (-0.0004, 0.0003, -0.0001)
C9: at (-5.087, -3.743, -0.086); force (0.0648, -0.0956, -0.0357)
S10: at (-3.613, -5.200, 2.636); force (0.0004, -0.0007, 0.0004)
C11: at (-2.215, 1.385, -0.435); force (-0.0001, 0.0002, 0.0001)
C12: at (-0.541, 3.183, 0.444); force (0.0004, -0.0005, 0.0000)
H13: at (6.599, 2.479, 2.759); force (0.0000, -0.0002, 0.0002)
H14: at (7.021, 5.773, 2.265); force (-0.0001, -0.0004, -0.0002)
H15: at (6.912, 3.689, -0.365); force (0.0002, -0.0001, -0.0004)
H16: at (4.916, -0.150, -0.208); force (-0.0005, 0.0001, 0.0000)
H17: at (1.904, -3.312, -1.746); force (-0.0003, 0.0005, 0.0002)
H18: at (-2.127, -4.651, -2.704); force (0.0001, 0.0004, -0.0002)
H19: at (-6.072, -2.313, 0.420); force (-0.0674, 0.0992, 0.0364)
H20: at (-6.365, -5.163, -0.848); force (0.0013, -0.0013, -0.0004)
H21: at (-2.250, -3.184, 3.326); force (-0.0002, 0.0000, 0.0000)
H22: at (-4.208, 1.833, -0.532); force (0.0000, -0.0001, 0.0000)
H23: at (-1.184, 5.019, 1.061); force (0.0000, 0.0002, 0.0000)

# Nc1ccc(C(=O)[C@H]2CO2)cc1

N1: at (5.342, -0.605, 5.170); force (0.0003, 0.0000, -0.0003)
C2: at (3.348, -0.224, 3.517); force (-0.0033, 0.0008, 0.0001)
C3: at (3.683, -0.507, 0.915); force (-0.1115, 0.0274, 0.0450)
C4: at (1.659, -0.214, -0.721); force (-0.0017, 0.0005, 0.0007)
C5: at (-0.751, 0.352, 0.190); force (-0.0003, 0.0000, -0.0010)
C6: at (-3.001, 0.647, -1.450); force (0.0001, -0.0002, 0.0000)
O7: at (-5.108, 0.901, -0.576); force (-0.0003, 0.0001, 0.0000)
C8: at (-2.668, 0.571, -4.277); force (0.0001, 0.0001, -0.0001)
C9: at (-4.499, -0.914, -5.747); force (-0.0001, 0.0000, 0.0006)
O10: at (-4.622, 1.760, -5.685); force (-0.0001, 0.0001, -0.0001)
C11: at (-1.076, 0.614, 2.801); force (-0.0005, 0.0002, 0.0004)
C12: at (0.931, 0.341, 4.441); force (0.0011, -0.0003, 0.0007)
H13: at (5.164, 0.221, 6.871); force (0.0001, -0.0001, -0.0001)
H14: at (7.078, -0.390, 4.428); force (0.0000, 0.0000, 0.0003)
H15: at (5.314, -0.908, 0.267); force (0.1160, -0.0286, -0.0465)
H16: at (1.994, -0.455, -2.722); force (0.0000, 0.0000, 0.0006)
H17: at (-0.799, 0.860, -5.049); force (0.0000, 0.0000, 0.0001)
H18: at (-3.920, -1.730, -7.530); force (0.0001, -0.0001, -0.0003)
H19: at (-5.993, -1.856, -4.716); force (-0.0001, 0.0000, -0.0001)
H20: at (-2.946, 1.043, 3.504); force (0.0002, -0.0001, -0.0002)
H21: at (0.650, 0.548, 6.456); force (-0.0002, 0.0001, 0.0001)